Acidities, calculated (isolated molecules, 298.15 K, from a machine-learned potential, ±1.7 kJ/mol)

**NC[SiH2]CC=O**

ion formed,atom,deprotonation enthalpy (kJ/mol)
NC[SiH2][CH-]C=O,C,1457

**O=CC[SiH2]O**

ion formed,atom,deprotonation enthalpy (kJ/mol)
O=C[CH-][SiH2]O,C,1441
O=CC[SiH2][O-],O,1456